Computed positions (Å) and forces (eV/Å, ±0.009), distorted molecules. Atoms in the order of the SMILES, hydrogens last

**N/C=C(/C(=O)O)C1CC1**

Energy above the relaxed shape: 0.952 eV

N1: at (-2.157, 0.174, 0.947); force (2.769, 2.717, -5.468)
C2: at (-1.062, -0.657, 0.931); force (-1.800, 0.548, 1.398)
C3: at (-0.017, -0.622, 0.085); force (-1.428, -0.087, 0.311)
C4: at (0.856, -1.742, 0.124); force (2.077, -1.002, -1.102)
O5: at (1.758, -1.892, -0.685); force (-0.127, 0.006, 0.158)
O6: at (0.676, -2.682, 1.081); force (-0.772, 0.461, 0.529)
C7: at (0.085, 0.403, -0.980); force (-1.724, -1.250, 0.808)
C8: at (1.314, 1.112, -1.066); force (1.653, 2.367, -1.880)
C9: at (0.132, 1.828, -0.445); force (-1.127, 0.974, -6.176)
H10: at (-2.089, 1.100, 0.352); force (-0.152, -2.732, 1.656)
H11: at (-2.681, 0.262, 1.720); force (-1.929, 0.110, 3.145)
H12: at (-1.205, -1.366, 1.744); force (0.734, -0.338, -0.435)
H13: at (1.378, -3.321, 0.959); force (0.259, -0.115, -0.215)
H14: at (-0.481, 0.206, -1.896); force (0.228, 0.174, 0.346)
H15: at (2.093, 0.918, -0.369); force (0.543, -0.450, 0.091)
H16: at (1.628, 1.462, -2.094); force (-0.209, -0.453, 1.500)
H17: at (-0.386, 2.625, -1.129); force (1.060, -1.498, 1.621)
H18: at (0.145, 1.988, 0.536); force (-0.052, 0.567, 3.715)

**C#CC[C@@H](Br)CCSC**

Energy above the relaxed shape: 1.608 eV

C1: at (0.702, 2.979, 0.668); force (-1.942, -9.968, 6.986)
C2: at (0.465, 1.909, 1.449); force (1.902, 8.104, -6.026)
C3: at (0.268, 0.691, 2.185); force (0.043, 0.226, 2.691)
C4: at (0.309, -0.522, 1.316); force (-0.918, -0.470, -1.944)
Br5: at (0.303, -2.133, 2.423); force (-0.020, 0.147, -0.102)
C6: at (-0.911, -0.533, 0.320); force (2.251, 0.723, -1.331)
C7: at (-0.723, -1.612, -0.815); force (-0.966, -0.861, 4.133)
S8: at (0.654, -1.556, -1.817); force (1.945, -1.100, -0.053)
C9: at (0.382, -0.051, -2.598); force (2.759, 2.097, -1.293)
H10: at (0.787, 3.820, 0.130); force (0.286, 2.502, -1.545)
H11: at (-0.751, 0.791, 2.694); force (1.363, -0.407, -0.374)
H12: at (1.091, 0.614, 2.992); force (-1.384, 0.140, -1.032)
H13: at (1.230, -0.572, 0.697); force (-0.481, 0.015, 0.606)
H14: at (-1.852, -0.630, 0.819); force (-0.477, -0.360, 0.384)
H15: at (-0.918, 0.476, -0.189); force (0.062, -0.845, 0.645)
H16: at (-1.572, -1.569, -1.426); force (-1.482, -0.295, -0.735)
H17: at (-0.669, -2.586, -0.222); force (-0.273, 0.890, -1.170)
H18: at (0.534, 0.843, -1.992); force (-0.421, -0.176, 0.513)
H19: at (1.297, 0.065, -3.277); force (-1.488, -0.304, 0.289)
H20: at (-0.531, 0.028, -3.133); force (-0.758, -0.061, -0.640)

**C#CCO[P@@](=O)(O)OP(=O)(O)O**

Energy above the relaxed shape: 7.296 eV

C1: at (-2.801, -1.713, -0.445); force (-42.354, 15.408, -19.873)
C2: at (-1.965, -1.988, -0.027); force (43.963, -15.321, 20.425)
C3: at (-0.524, -2.564, 0.464); force (-1.929, 5.131, -0.753)
O4: at (0.623, -1.852, -0.304); force (-2.259, 1.124, 2.041)
P5: at (0.945, -0.333, 0.224); force (0.049, -4.193, 4.207)
O6: at (0.580, -0.059, 1.677); force (0.725, -0.697, -3.033)
O7: at (2.443, -0.406, -0.166); force (1.801, 5.373, -0.502)
O8: at (0.234, 0.697, -0.676); force (-1.320, -1.072, -2.249)
P9: at (0.466, 2.203, -0.396); force (2.415, -3.758, 10.116)
O10: at (1.859, 2.475, -0.375); force (3.678, 0.363, -0.662)
O11: at (-0.207, 2.398, 1.036); force (-0.577, 3.135, -3.530)
O12: at (-0.332, 2.984, -1.248); force (-4.261, 5.047, -7.568)
H13: at (-3.747, -1.185, -0.761); force (1.794, -1.454, 0.302)
H14: at (-0.425, -2.424, 1.555); force (0.201, 0.056, -0.762)
H15: at (-0.420, -3.525, 0.162); force (0.213, -2.752, -0.805)
H16: at (2.785, 0.712, -0.233); force (-1.412, -4.194, 0.274)
H17: at (-0.163, 1.747, 1.677); force (0.571, -2.585, 1.689)
H18: at (0.243, 3.143, -2.047); force (-1.296, 0.391, 0.681)